Reaction energies (computed, isolated molecules, 298.15 K, ±3 kJ/mol)

reaction: heat of reaction (kJ/mol) | ΔG (kJ/mol)
CCCC(C=O)C=CN -> NC=CC(C=O)C1CC1 + [H][H] (hydrogen): 156.7 | 125.9
NC(Br)C(Br)C(C=O)C1CC1 -> NC=CC(C=O)C1CC1 + BrBr (bromine): 106.6 | 59.4
NCC(Cl)C(C=O)C1CC1 -> NC=CC(C=O)C1CC1 + Cl (hydrogen chloride): 38.4 | -4.1
COC(O)C(C=CN)C1CC1 -> NC=CC(C=O)C1CC1 + CO (methanol): 51.7 | 0.8
NC=CC(C=NO)C1CC1 + O (water) -> NC=CC(C=O)C1CC1 + NO (hydroxylamine): 44.0 | 43.2
NC1CC=CCC1C(C=O)C1CC1 -> NC=CC(C=O)C1CC1 + C=CC=C (1,3-butadiene): 146.1 | 84.3
N#CC(O)C(C=CN)C1CC1 -> NC=CC(C=O)C1CC1 + C#N (hydrogen cyanide): 57.3 | 13.5